Computed conformers (isolated molecules, atoms numbered as in the SMILES, hydrogens last, machine-learned potential, ±0.4 kJ/mol)

COc1ccc(-c2ccc(CF)o2)cc1:

| conformer | shape | energy above the lowest (kJ/mol) |
| --- | --- | --- |
| 1 | C1-O2-C3-C4 0°; C5-C6-C7-C8 173°; C9-C10-C11-F12 -104° | 0.00 |
| 2 | C1-O2-C3-C4 -1°; C5-C6-C7-C8 -4°; C9-C10-C11-F12 -103° | 0.69 |
| 3 | C1-O2-C3-C4 180°; C5-C6-C7-C8 0°; C9-C10-C11-F12 1° | 7.25 |

COc1ccc(-c2ccc(F)cc2)o1:

| conformer | shape | energy above the lowest (kJ/mol) |
| --- | --- | --- |
| 1 | C1-O2-C3-C4 1°; C5-C6-C7-C8 -180° | 0.00 |
| 2 | C1-O2-C3-C4 -180°; C5-C6-C7-C8 0° | 6.10 |

COc1ccc(-c2ccc(N(C)C)o2)cc1:

| conformer | shape | energy above the lowest (kJ/mol) |
| --- | --- | --- |
| 1 | C1-O2-C3-C4 -1°; C5-C6-C7-C8 176°; C9-C10-N11-C12 -7° | 0.00 |
| 2 | C1-O2-C3-C4 -179°; C5-C6-C7-C8 10°; C9-C10-N11-C12 6° | 0.29 |
| 3 | C1-O2-C3-C4 179°; C5-C6-C7-C8 -179°; C9-C10-N11-C12 -138° | 0.59 |

COc1ccc(-c2ccc(N)cc2)o1:

| conformer | shape | energy above the lowest (kJ/mol) |
| --- | --- | --- |
| 1 | C1-O2-C3-C4 0°; C5-C6-C7-C8 177°; C9-C10-N11-H22 26° | 0.00 |
| 2 | C1-O2-C3-C4 180°; C5-C6-C7-C8 -1°; C9-C10-N11-H22 -157° | 6.11 |

COc1ccc(-c2ccc(O)o2)cc1:

| conformer | shape | energy above the lowest (kJ/mol) |
| --- | --- | --- |
| 1 | C1-O2-C3-C4 0°; C5-C6-C7-C8 180°; C9-C10-O11-H22 -179° | 0.00 |
| 2 | C1-O2-C3-C4 0°; C5-C6-C7-C8 0°; C9-C10-O11-H22 -180° | 0.58 |
| 3 | C1-O2-C3-C4 179°; C5-C6-C7-C8 -1°; C9-C10-O11-H22 -1° | 2.59 |
| 4 | C1-O2-C3-C4 0°; C5-C6-C7-C8 0°; C9-C10-O11-H22 -1° | 3.46 |

COc1ccc(-c2ccc([N+](=O)[O-])o2)cc1:

| conformer | shape | energy above the lowest (kJ/mol) |
| --- | --- | --- |
| 1 | C1-O2-C3-C4 0°; C5-C6-C7-C8 -180°; C9-C10-N11-O12 0° | 0.00 |
| 2 | C1-O2-C3-C4 180°; C5-C6-C7-C8 -180°; C9-C10-N11-O12 -180° | 0.94 |